Computed geometry of C=C(C)CC(=O)C[C@@H](O)CF, C8H13FO2 (gas phase, Å, at the energy minimum):

Rotational constants (GHz): 1.603, 0.605, 0.493

24
C8H13FO2
C -0.0636 -0.9986 -0.3502
H 3.5009 -1.4062 0.1867
O -2.2536 -0.1972 -2.2144
H -3.5763 1.2297 -0.4855
C -1.6567 0.7047 -1.3050
H -1.9803 -0.5438 0.4159
H 2.5170 0.9636 2.4939
H -0.8190 1.2299 -1.7759
C 2.9674 -0.4546 0.2093
F -2.2219 2.6776 -0.1254
H 1.1586 -2.4731 0.5566
H -1.5594 -0.8193 -2.4576
C 0.7291 -1.5109 0.8345
H 0.0657 -1.6369 1.6901
C -2.7350 1.7134 -0.9812
H -0.7883 0.7224 0.6756
H 0.9098 0.1695 2.9460
H 2.6158 -0.2686 -0.8063
C -1.1557 0.0006 -0.0565
H -3.0772 2.2041 -1.8894
O 0.1908 -1.3579 -1.4839
C 1.8215 -0.5235 1.1733
C 1.7435 0.2452 2.2610
H 3.6668 0.3298 0.4885